Computed heats of reaction (gas phase, 298.15 K, from a machine-learned potential, ±0.5 kcal/mol)

| reaction | type | heat of reaction (kcal/mol) | Gibbs energy of reaction (kcal/mol) |
| --- | --- | --- | --- |
| CC(=O)O (acetic acid) + CO[N+](=O)[O-] (methyl nitrate) → O=C(O)CO[N+](=O)[O-] + C (methane) | reverse of the exchange of groups with methane | 0.2 | 2.9 |
| CO[N+](=O)[O-] (methyl nitrate) + O=C=O (carbon dioxide) → O=C(O)CO[N+](=O)[O-] | reverse of the loss of carbon dioxide | 9.3 | 19.9 |